Reaction energies, computed (gas phase, 298.15 K, ±0.8 kcal/mol)

reaction	heat of reaction (kcal/mol)	Gibbs energy of reaction (kcal/mol)
CS(=O)CO + O=P(O)(O)OP(=O)(O)O → CS(=O)COP(=O)(O)OP(=O)(O)O + water, O	-5.2	-3.1
CS(=O)C(Cl)OP(=O)(O)OP(=O)(O)O + hydrogen chloride, Cl → CS(=O)COP(=O)(O)OP(=O)(O)O + chlorine, ClCl	19.6	20.5
O=S(CCl)COP(=O)(O)OP(=O)(O)O + hydrogen chloride, Cl → CS(=O)COP(=O)(O)OP(=O)(O)O + chlorine, ClCl	18.4	18.6
CSC(Cl)OP(=O)(O)OP(=O)(O)O + hydrogen chloride, Cl → CSCOP(=O)(O)OP(=O)(O)O + chlorine, ClCl	25.2	24.5
CS(=O)COP(=O)(O)OP(=O)(O)O + water, O → CSCOP(=O)(O)OP(=O)(O)O + hydrogen peroxide, OO	56.4	53.8
CSCO + O=P(O)(O)OP(=O)(O)O → CSCOP(=O)(O)OP(=O)(O)O + water, O	-1.4	0.1
O=P(O)(O)OP(=O)(O)OCSCCl + hydrogen chloride, Cl → CSCOP(=O)(O)OP(=O)(O)O + chlorine, ClCl	20.3	20.3
C[Si](C)(C)CO + O=P(O)(O)OP(=O)(O)O → C[Si](C)(C)COP(=O)(O)OP(=O)(O)O + water, O	-4.2	-2.0
C[Si](C)(C)C(Cl)OP(=O)(O)OP(=O)(O)O + hydrogen chloride, Cl → C[Si](C)(C)COP(=O)(O)OP(=O)(O)O + chlorine, ClCl	31.5	30.5
C[Si](C)(CCl)COP(=O)(O)OP(=O)(O)O + hydrogen chloride, Cl → C[Si](C)(C)COP(=O)(O)OP(=O)(O)O + chlorine, ClCl	24.6	23.7
hydrogen cyanide, C#N + CCCOP(=O)(O)OP(=O)(O)O → N#CCCOP(=O)(O)OP(=O)(O)O + methane, C	-11.0	-9.6
NC(=O)CCOP(=O)(O)OP(=O)(O)O → N#CCCOP(=O)(O)OP(=O)(O)O + water, O	17.9	6.5
N#CCC(Cl)OP(=O)(O)OP(=O)(O)O + hydrogen chloride, Cl → N#CCCOP(=O)(O)OP(=O)(O)O + chlorine, ClCl	24.6	24.6
N#CCCO + O=P(O)(O)OP(=O)(O)O → N#CCCOP(=O)(O)OP(=O)(O)O + water, O	-4.8	-2.7
N#CC(Cl)COP(=O)(O)OP(=O)(O)O + hydrogen chloride, Cl → N#CCCOP(=O)(O)OP(=O)(O)O + chlorine, ClCl	16.1	16.1
CCC#N + COP(=O)(O)OP(=O)(O)O → N#CCCOP(=O)(O)OP(=O)(O)O + methane, C	-7.4	-3.8